## Calculated reaction energies (gas phase, 298.15 K, ±3 kJ/mol)

reaction: type; reaction enthalpy (kJ/mol); ΔG (kJ/mol); log10 K
CCc1ncnc(O)n1 + ClCl -> CC(Cl)c1ncnc(O)n1 + Cl: chlorination of a saturated carbon; -115; -112; 19.6
CCc1ncnc(O)n1 + ClCl -> Oc1ncnc(CCCl)n1 + Cl: chlorination of a saturated carbon; -118; -114; 20.1
CCc1ncnc(O)n1 + C -> CC + Cc1ncnc(O)n1: exchange of groups with methane; 10; 5; -0.9
CCc1ncnc(O)n1 + O[N+](=O)[O-] -> CCc1nc(O)nc([N+](=O)[O-])n1 + O: nitration of the aromatic ring with nitric acid; -97; -91; 16.0
CCc1ncnc(O)n1 + ClCl -> CCc1nc(O)nc(Cl)n1 + Cl: chlorination of the aromatic ring; -126; -124; 21.7